## Effects of one substituent (computed, gas phase, 298.15 K, ±0.6 kcal/mol)

### Bond dissociation enthalpy

substituent: molecule | product | bond dissociation enthalpy (kcal/mol)
H: CC(=N)OCC(C)C | C[C]=N + CC(C)C[O] | 97.8
methylsulfinyl: CC(C)COC(=N)CS(C)=O | CC(C)C[O] + CS(=O)C[C]=N | 97.9
carboxy: CC(C)COC(=N)CC(=O)O | CC(C)C[O] + N=[C]CC(=O)O | 99.0
4-(trifluoromethyl)phenyl: CC(C)COC(=N)Cc1ccc(C(F)(F)F)cc1 | CC(C)C[O] + N=[C]Cc1ccc(C(F)(F)F)cc1 | 99.4
2-thienyl: CC(C)COC(=N)Cc1cccs1 | CC(C)C[O] + N=[C]Cc1cccs1 | 100.2
ethynyl: C#CCC(=N)OCC(C)C | C#CC[C]=N + CC(C)C[O] | 100.7

### Hydrogenation of the C=O bond with [H][H]

nitro: O=C1CCC1[N+](=O)[O-] | O=[N+]([O-])C1CCC1O | -19.8
trifluoromethoxy: O=C1CCC1OC(F)(F)F | OC1CCC1OC(F)(F)F | -19.7
acetamido: CC(=O)NC1CCC1=O | CC(=O)NC1CCC1O | -17.9
bromo: O=C1CCC1Br | OC1CCC1Br | -17.8
phenoxy: O=C1CCC1Oc1ccccc1 | OC1CCC1Oc1ccccc1 | -17.8
cyano: N#CC1CCC1=O | N#CC1CCC1O | -17.7
chloro: O=C1CCC1Cl | OC1CCC1Cl | -17.7
trifluoromethyl: O=C1CCC1C(F)(F)F | OC1CCC1C(F)(F)F | -17.2
methoxy: COC1CCC1=O | COC1CCC1O | -16.7
methylsulfonyl: CS(=O)(=O)C1CCC1=O | CS(=O)(=O)C1CCC1O | -16.6
ethynyl: C#CC1CCC1=O | C#CC1CCC1O | -16.1
dimethylamino: CN(C)C1CCC1=O | CN(C)C1CCC1O | -15.9
hydroxy: O=C1CCC1O | OC1CCC1O | -15.9
2-furyl: O=C1CCC1c1ccco1 | OC1CCC1c1ccco1 | -15.4
difluoromethyl: O=C1CCC1C(F)F | OC1CCC1C(F)F | -15.3
chloromethyl: O=C1CCC1CCl | OC1CCC1CCl | -15.3
methylthio: CSC1CCC1=O | CSC1CCC1O | -15.1
methoxycarbonyl: COC(=O)C1CCC1=O | COC(=O)C1CCC1O | -15.0
amino: NC1CCC1=O | NC1CCC1O | -14.9
4-nitrophenyl: O=C1CCC1c1ccc([N+](=O)[O-])cc1 | O=[N+]([O-])c1ccc(C2CCC2O)cc1 | -14.6
4-cyanophenyl: N#Cc1ccc(C2CCC2=O)cc1 | N#Cc1ccc(C2CCC2O)cc1 | -14.6
methoxymethyl: COCC1CCC1=O | COCC1CCC1O | -14.5
4-pyridyl: O=C1CCC1c1ccncc1 | OC1CCC1c1ccncc1 | -14.5
vinyl: C=CC1CCC1=O | C=CC1CCC1O | -14.5
4-(trifluoromethyl)phenyl: O=C1CCC1c1ccc(C(F)(F)F)cc1 | OC1CCC1c1ccc(C(F)(F)F)cc1 | -14.5
fluoromethyl: O=C1CCC1CF | OC1CCC1CF | -14.5
4-chlorophenyl: O=C1CCC1c1ccc(Cl)cc1 | OC1CCC1c1ccc(Cl)cc1 | -14.3
4-methylphenyl: Cc1ccc(C2CCC2=O)cc1 | Cc1ccc(C2CCC2O)cc1 | -14.3
phenyl: O=C1CCC1c1ccccc1 | OC1CCC1c1ccccc1 | -14.3
4-methoxyphenyl: COc1ccc(C2CCC2=O)cc1 | COc1ccc(C2CCC2O)cc1 | -14.3
4-fluorophenyl: O=C1CCC1c1ccc(F)cc1 | OC1CCC1c1ccc(F)cc1 | -14.3
allyl: C=CCC1CCC1=O | C=CCC1CCC1O | -14.2
aminomethyl: NCC1CCC1=O | NCC1CCC1O | -14.0
cyclopropyl: O=C1CCC1C1CC1 | OC1CCC1C1CC1 | -13.7
ethyl: CCC1CCC1=O | CCC1CCC1O | -13.6
methyl: CC1CCC1=O | CC1CCC1O | -13.5
benzyl: O=C1CCC1Cc1ccccc1 | OC1CCC1Cc1ccccc1 | -13.5
tert-butyl: CC(C)(C)C1CCC1=O | CC(C)(C)C1CCC1O | -12.9
dihydroxyboryl: O=C1CCC1B(O)O | OB(O)C1CCC1O | -11.6
trimethylsilyl: C[Si](C)(C)C1CCC1=O | C[Si](C)(C)C1CCC1O | -9.5

### Hydrolysis of the C(=O)-N bond with O

substituent: molecule | product | reaction enthalpy (kcal/mol)
fluoro: NC(F)NC(=O)c1ccccc1 | NC(N)F + O=C(O)c1ccccc1 | 0.3
bromo: NC(Br)NC(=O)c1ccccc1 | NC(N)Br + O=C(O)c1ccccc1 | 0.4
chloro: NC(Cl)NC(=O)c1ccccc1 | NC(N)Cl + O=C(O)c1ccccc1 | 0.8
nitro: NC(NC(=O)c1ccccc1)[N+](=O)[O-] | NC(N)[N+](=O)[O-] + O=C(O)c1ccccc1 | 1.1
acetoxy: CC(=O)OC(N)NC(=O)c1ccccc1 | CC(=O)OC(N)N + O=C(O)c1ccccc1 | 1.2
methylsulfonyl: CS(=O)(=O)C(N)NC(=O)c1ccccc1 | CS(=O)(=O)C(N)N + O=C(O)c1ccccc1 | 2.5
trifluoromethyl: NC(NC(=O)c1ccccc1)C(F)(F)F | NC(N)C(F)(F)F + O=C(O)c1ccccc1 | 2.7
mercapto: NC(S)NC(=O)c1ccccc1 | NC(N)S + O=C(O)c1ccccc1 | 3.0
methylthio: CSC(N)NC(=O)c1ccccc1 | CSC(N)N + O=C(O)c1ccccc1 | 3.3
cyano: N#CC(N)NC(=O)c1ccccc1 | N#CC(N)N + O=C(O)c1ccccc1 | 3.7
methoxy: COC(N)NC(=O)c1ccccc1 | COC(N)N + O=C(O)c1ccccc1 | 4.0
hydroxy: NC(O)NC(=O)c1ccccc1 | NC(N)O + O=C(O)c1ccccc1 | 4.5
ethynyl: C#CC(N)NC(=O)c1ccccc1 | C#CC(N)N + O=C(O)c1ccccc1 | 5.0
methoxycarbonyl: COC(=O)C(N)NC(=O)c1ccccc1 | COC(=O)C(N)N + O=C(O)c1ccccc1 | 5.1
amino: NC(N)NC(=O)c1ccccc1 | NC(N)N + O=C(O)c1ccccc1 | 5.1
hydroxymethyl: NC(CO)NC(=O)c1ccccc1 | NC(N)CO + O=C(O)c1ccccc1 | 5.3
vinyl: C=CC(N)NC(=O)c1ccccc1 | C=CC(N)N + O=C(O)c1ccccc1 | 5.3
cyclopropyl: NC(NC(=O)c1ccccc1)C1CC1 | NC(N)C1CC1 + O=C(O)c1ccccc1 | 5.3
ethyl: CCC(N)NC(=O)c1ccccc1 | CCC(N)N + O=C(O)c1ccccc1 | 5.6
phenyl: NC(NC(=O)c1ccccc1)c1ccccc1 | NC(N)c1ccccc1 + O=C(O)c1ccccc1 | 5.7
H: NCNC(=O)c1ccccc1 | NCN + O=C(O)c1ccccc1 | 5.7
tert-butyl: CC(C)(C)C(N)NC(=O)c1ccccc1 | CC(C)(C)C(N)N + O=C(O)c1ccccc1 | 5.9
dimethylamino: CN(C)C(N)NC(=O)c1ccccc1 | CN(C)C(N)N + O=C(O)c1ccccc1 | 5.9
isopropyl: CC(C)C(N)NC(=O)c1ccccc1 | CC(C)C(N)N + O=C(O)c1ccccc1 | 6.0
benzyl: NC(Cc1ccccc1)NC(=O)c1ccccc1 | NC(N)Cc1ccccc1 + O=C(O)c1ccccc1 | 6.1
methyl: CC(N)NC(=O)c1ccccc1 | CC(N)N + O=C(O)c1ccccc1 | 6.1
carboxy: NC(NC(=O)c1ccccc1)C(=O)O | NC(N)C(=O)O + O=C(O)c1ccccc1 | 6.2
formyl: NC(C=O)NC(=O)c1ccccc1 | NC(N)C=O + O=C(O)c1ccccc1 | 6.7
aminomethyl: NCC(N)NC(=O)c1ccccc1 | NCC(N)N + O=C(O)c1ccccc1 | 7.1
acetyl: CC(=O)C(N)NC(=O)c1ccccc1 | CC(=O)C(N)N + O=C(O)c1ccccc1 | 7.6